Computed enthalpies of homolysis (isolated molecules, 298.15 K, some bonds left out, machine-learned potential, ±0.02 eV)

O=C(O)CC=NCO:

bond: radicals formed; enthalpy of homolysis (eV)
O-H: [O]C(=O)CC=NCO + [H] (hydrogen atom); 4.833
C-O: O=[C]CC=NCO + [OH] (hydroxyl radical); 4.785
O-H: [O]CN=CCC(=O)O + [H] (hydrogen atom); 4.541
C-H: O=C(O)C[C]=NCO + [H] (hydrogen atom); 4.315
C-C: [CH2]C(=O)O + [CH]=NCO; 3.765
C-H: O=C(O)[CH]C=NCO + [H] (hydrogen atom); 3.747
C-O: [CH2]N=CCC(=O)O + [OH] (hydroxyl radical); 3.722
C-C: O=[C]O + [CH2]C=NCO; 3.534
C-H: O=C(O)CC=N[CH]O + [H] (hydrogen atom); 3.423
C-N: [N]=CCC(=O)O + [CH2]O; 3.306

NNc1ccccc1:

C-H: NNc1cc[c]cc1 + [H] (hydrogen atom); 4.932
C-H: NNc1[c]cccc1 + [H] (hydrogen atom); 4.887
C-H: NNc1c[c]ccc1 + [H] (hydrogen atom); 4.874
C-N: [NH]N + [c]1ccccc1 (phenyl radical); 3.640
N-H: [NH]Nc1ccccc1 + [H] (hydrogen atom); 3.467
N-H: N[N]c1ccccc1 + [H] (hydrogen atom); 3.284
N-N: [NH2] (amino radical) + [NH]c1ccccc1; 2.345

O=C(O)C1NC1NO:

O-H: [O]C(=O)C1NC1NO + [H] (hydrogen atom); 4.827
C-O: O=[C]C1NC1NO + [OH] (hydroxyl radical); 4.793
C-H: O=C(O)[C]1NC1NO + [H] (hydrogen atom); 4.453
C-H: O=C(O)C1N[C]1NO + [H] (hydrogen atom); 4.449
N-H: O=C(O)C1[N]C1NO + [H] (hydrogen atom); 4.324
C-C: O=[C]O + ONC1[CH]N1; 4.278
N-H: O=C(O)C1NC1[N]O + [H] (hydrogen atom); 3.573
C-N: O=C(O)C1[CH]N1 + [NH]O; 3.382
O-H: [O]NC1NC1C(=O)O + [H] (hydrogen atom); 3.303
N-O: [NH]C1NC1C(=O)O + [OH] (hydroxyl radical); 2.602

O=C1CC(S)CCN1S:

C-H: O=C1CC(S)[CH]CN1S + [H] (hydrogen atom); 4.282
C-H: O=C1[CH]C(S)CCN1S + [H] (hydrogen atom); 4.061
C-H: O=C1C[C](S)CCN1S + [H] (hydrogen atom); 4.053
C-H: O=C1CC(S)C[CH]N1S + [H] (hydrogen atom); 3.984
S-H: O=C1CC([S])CCN1S + [H] (hydrogen atom); 3.817
S-H: O=C1CC(S)CCN1[S] + [H] (hydrogen atom); 3.297
C-S: O=C1C[CH]CCN1S + [SH] (sulfanyl radical); 3.205
N-S: O=C1CC(S)CC[N]1 + [SH] (sulfanyl radical); 2.990

C#CC(C)CCC=C:

C-H: [C]#CC(C)CCC=C + [H] (hydrogen atom); 5.766
C-C: [C]#C + C=CCC[CH]C; 5.384
C-H: [CH]=CCCC(C)C#C + [H] (hydrogen atom); 4.833
C-H: C#CC(C)CC[C]=C + [H] (hydrogen atom); 4.666
C-H: C#CC([CH2])CCC=C + [H] (hydrogen atom); 4.449
C-C: C#CC(C)C[CH2] + [CH]=C (vinyl radical); 4.368
C-H: C#CC(C)[CH]CC=C + [H] (hydrogen atom); 4.364
C-H: C#C[C](C)CCC=C + [H] (hydrogen atom); 3.786
C-H: C#CC(C)C[CH]C=C + [H] (hydrogen atom); 3.727
C-C: C#C[CH]CCC=C + [CH3] (methyl radical); 3.427
C-C: C#C[CH]C + [CH2]CC=C; 3.396
C-C: C#CC([CH2])C + [CH2]C=C (allyl radical); 3.318

COC(=O)C=CC=C=O:

C-H: COC(=O)[C]=CC=C=O + [H] (hydrogen atom); 4.955
C-C: [CH]=CC(=O)OC + [CH]=C=O; 4.846
C-C: CO[C]=O + [CH]=CC=C=O; 4.765
C-H: COC(=O)C=[C]C=C=O + [H] (hydrogen atom); 4.687
C-O: C[O] (methoxy radical) + O=[C]C=CC=C=O; 4.358
C-H: COC(=O)C=C[C]=C=O + [H] (hydrogen atom); 4.343
C-H: [CH2]OC(=O)C=CC=C=O + [H] (hydrogen atom); 4.295